Computed enthalpies of isomers (isolated molecules, 298.15 K, from a machine-learned potential, ±1.9 kJ/mol)

C10H12BrNO:

isomer: ΔH relative to the lowest isomer listed (kJ/mol)
CN(Cc1ccccc1)C(=O)CBr: 63
CC(=O)C[C@@H](Br)c1ccc(N)cc1: 47
CC[C@@H](Br)NC(=O)c1ccccc1: 11
CC(=O)NC[C@@H](Br)c1ccccc1: 10
NC(=O)[C@@H](Br)CCc1ccccc1: 0

C13H20BrF3O3S2:

O[C@@H]1CC[C@@H](CS[C@H]2CCCS2)[C@](CBr)(OC(F)(F)F)CO1: 16
O[C@@H]1CC[C@H](CS[C@@H]2CCCS2)[C@@](CBr)(OC(F)(F)F)CO1: 10
O[C@@H]1CC[C@@H](CS[C@H]2CCCS2)[C@@](CBr)(OC(F)(F)F)CO1: 1
O[C@@H]1CC[C@@H](CS[C@@H]2CCCS2)[C@](CBr)(OC(F)(F)F)CO1: 0